## Bond lengths and angles, computed (gas phase, atoms numbered as in the SMILES, hydrogens last)

### C=C[C@H](C[C@H](C=C)C1CCC1)S(C)(=O)=O

| bond | length (Å) |
| --- | --- |
| C1=C2 | 1.332 |
| C2-C3 | 1.495 |
| C3-C4 | 1.540 |
| C4-C5 | 1.525 |
| C5-C6 | 1.502 |
| C6=C7 | 1.334 |
| C5-C8 | 1.523 |
| C8-C9 | 1.547 |
| C9-C10 | 1.544 |
| C10-C11 | 1.544 |
| C3-S12 | 1.797 |
| S12-C13 | 1.766 |
| S12=O14 | 1.436 |
| S12=O15 | 1.437 |
| C11-C8 | 1.546 |

| angle | value (degrees) |
| --- | --- |
| C1-C2-C3 | 123.4 |
| C2-C3-C4 | 112.6 |
| C2-C3-S12 | 109.6 |
| C4-C3-S12 | 107.5 |
| C3-C4-C5 | 113.8 |
| C4-C5-C6 | 114.0 |
| C4-C5-C8 | 110.1 |
| C6-C5-C8 | 109.8 |
| C5-C6-C7 | 127.1 |
| C5-C8-C9 | 118.1 |
| C5-C8-C11 | 118.6 |
| C9-C8-C11 | 88.2 |
| C8-C9-C10 | 88.2 |
| C9-C10-C11 | 88.4 |

### C=C[C@@H](C[C@H](C=C)S(C)(=O)=O)SC

| bond | length (Å) |
| --- | --- |
| C1=C2 | 1.333 |
| C2-C3 | 1.493 |
| C3-C4 | 1.529 |
| C4-C5 | 1.529 |
| C5-C6 | 1.498 |
| C6=C7 | 1.331 |
| C5-S8 | 1.801 |
| S8-C9 | 1.770 |
| S8=O10 | 1.436 |
| S8=O11 | 1.433 |
| C3-S12 | 1.820 |
| S12-C13 | 1.799 |

| angle | value (degrees) |
| --- | --- |
| C1-C2-C3 | 124.2 |
| C2-C3-C4 | 112.1 |
| C2-C3-S12 | 110.4 |
| C4-C3-S12 | 106.7 |
| C3-C4-C5 | 111.4 |
| C4-C5-C6 | 112.2 |
| C4-C5-S8 | 111.0 |
| C6-C5-S8 | 106.8 |
| C5-C6-C7 | 123.3 |
| C5-S8-C9 | 104.7 |
| C5-S8-O10 | 107.9 |
| C5-S8-O11 | 107.8 |
| C9-S8-O10 | 108.1 |
| C9-S8-O11 | 107.1 |

### C=C[C@@H](C[C@H](C=C)S(C)(=O)=O)c1ccc(N)cc1

| bond | length (Å) |
| --- | --- |
| C1=C2 | 1.334 |
| C2-C3 | 1.507 |
| C3-C4 | 1.531 |
| C4-C5 | 1.536 |
| C5-C6 | 1.494 |
| C6=C7 | 1.333 |
| C5-S8 | 1.793 |
| S8-C9 | 1.766 |
| S8=O10 | 1.437 |
| S8=O11 | 1.436 |
| C3-C12 | 1.516 |
| C12:C13 | 1.395 |
| C13:C14 | 1.387 |
| C14:C15 | 1.397 |
| C15-N16 | 1.398 |
| C15:C17 | 1.394 |
| C17:C18 | 1.390 |
| C18:C12 | 1.392 |

| angle | value (degrees) |
| --- | --- |
| C1-C2-C3 | 126.7 |
| C2-C3-C4 | 113.8 |
| C2-C3-C12 | 110.2 |
| C4-C3-C12 | 110.1 |
| C3-C4-C5 | 111.9 |
| C4-C5-C6 | 112.3 |
| C4-C5-S8 | 107.4 |
| C6-C5-S8 | 110.9 |
| C5-C6-C7 | 123.5 |
| C5-S8-C9 | 104.2 |
| C5-S8-O10 | 107.5 |
| C5-S8-O11 | 108.4 |
| C9-S8-O10 | 107.6 |
| C9-S8-O11 | 108.2 |

### C=C[C@@H](C[C@H](C=C)S(C)(=O)=O)c1ccccc1

| bond | length (Å) |
| --- | --- |
| C1=C2 | 1.332 |
| C2-C3 | 1.503 |
| C3-C4 | 1.537 |
| C4-C5 | 1.531 |
| C5-C6 | 1.495 |
| C6=C7 | 1.332 |
| C5-S8 | 1.796 |
| S8-C9 | 1.766 |
| S8=O10 | 1.436 |
| S8=O11 | 1.436 |
| C3-C12 | 1.514 |
| C12:C13 | 1.396 |
| C13:C14 | 1.389 |
| C14:C15 | 1.391 |
| C15:C16 | 1.389 |
| C16:C17 | 1.392 |
| C17:C12 | 1.393 |

| angle | value (degrees) |
| --- | --- |
| C1-C2-C3 | 124.3 |
| C2-C3-C4 | 111.0 |
| C2-C3-C12 | 111.0 |
| C4-C3-C12 | 110.2 |
| C3-C4-C5 | 111.9 |
| C4-C5-C6 | 112.8 |
| C4-C5-S8 | 107.0 |
| C6-C5-S8 | 110.6 |
| C5-C6-C7 | 123.5 |
| C5-S8-C9 | 104.2 |
| C5-S8-O10 | 107.7 |
| C5-S8-O11 | 108.1 |
| C9-S8-O10 | 107.8 |
| C9-S8-O11 | 108.1 |